## Calculated deprotonation enthalpies (isolated molecules, 298.15 K, machine-learned potential, ±2 kJ/mol)

### NCc1cccc(NC(=O)C[N+](=O)[O-])c1

ion formed: atom, deprotonation enthalpy (kJ/mol)
NCc1cccc(NC(=O)[CH-][N+](=O)[O-])c1: C, 1355
NCc1cccc([N-]C(=O)C[N+](=O)[O-])c1: N, 1396
[NH-]Cc1cccc(NC(=O)C[N+](=O)[O-])c1: N, 1604

### C=COC(C=CO)S(C)=O

C=COC(C=C[O-])S(C)=O: O, 1417
C=COC(C=CO)S([CH2-])=O: C, 1516
C=CO[C-](C=CO)S(C)=O: C, 1519

### C#CC1C=CCOO1

[C-]#CC1C=CCOO1: C, 1548

### C=CC(CN)OC(=O)CC(=C)C

C=CC(CN)OC(=O)[CH-]C(=C)C: C, 1483
C=CC(C[NH-])OC(=O)CC(=C)C: N, 1619